**Calculated tautomers (gas phase, 298.15 K, ±2 kJ/mol)**

tautomer A	tautomer B	ΔH (A to B) (kJ/mol)	ΔG (A to B) (kJ/mol)
COC(=O)C1CCC(=O)C(N)C1	COC(O)=C1CCC(=O)C(N)C1	112.8	108.3
COC(=O)C1CCC(=O)C(N)C1	COC(O)=C1CC=C(O)C(N)C1	146.7	146.0
COC(=O)C1CCC(=O)C(N)C1	COC(=O)C1CCC(O)C(=N)C1	13.6	15.0
COC(=O)C1CCC(=O)C(N)C1	COC(O)=C1CCC(O)=C(N)C1	138.0	135.8
COC(=O)C1CCC(=O)C(NC(C)=O)C1	COC(O)=C1CC=C(O)C(NC(C)=O)C1	145.4	146.3
COC(=O)C1CCC(=O)C(NC(C)=O)C1	COC(=O)C1CCC(=O)C(N=C(C)O)C1	56.2	62.1
COC(=O)C1CCC(=O)C(NC(C)=O)C1	COC(=O)C1CC=C(O)C(NC(C)=O)C1	41.0	41.4
COC(=O)C1CCC(=O)C(NC(C)=O)C1	COC(O)=C1CCC(O)=C(N=C(C)O)C1	200.2	199.2
COC(=O)C1CCC(=O)C(O)C1	COC(=O)C1CCC(O)=C(O)C1	38.6	34.4
COC(=O)C1CCC(=O)C(O)C1	COC(O)=C1C=C(O)C(O)CC1	142.6	139.7
COC(=O)C1CCC(=O)C(O)C1	COC(O)=C1CCC(O)=C(O)C1	154.2	149.1
COC(=O)C1CCC(=O)C(O)C1	COC(O)=C1CCC(O)C(=O)C1	113.1	110.1
COC(=O)C1CCC(=O)C(OC(C)=O)C1	C=C(O)OC1=C(O)CCC(=C(O)OC)C1	251.6	251.7
COC(=O)C1CCC(=O)C(OC(C)=O)C1	COC(=O)C1CCC(O)=C(OC(C)=O)C1	37.5	36.3
COC(=O)C1CCC(=O)C(OC(C)=O)C1	COC(O)=C1CC=C(O)C(OC(C)=O)C1	141.5	142.1
COC(=O)C1CCC(=O)C(OC(C)=O)C1	C=C(O)OC1=C(O)CCC(C(=O)OC)C1	143.8	147.9
COC(=O)C1CCC(=O)C(OC)C1	COC(O)=C1CCC(=O)C(OC)C1	117.2	113.6
COC(=O)C1CCC(=O)C(OC)C1	COC(=O)C1CC=C(O)C(OC)C1	35.8	34.2
COC(=O)C1CCC(=O)C(OC)C1	COC(O)=C1CCC(O)=C(OC)C1	145.3	141.4
COC(=O)C1CCC(=O)C(OC)C1	COC(O)=C1CC=C(O)C(OC)C1	149.3	145.9
COC1CC(C(=O)O)CCC1=O	COC1=C(O)CCC(C(=O)O)C1	26.9	26.9
COC1CC(C(=O)O)CCC1=O	COC1CC(=C(O)O)CC=C1O	137.3	135.7
COC1CC(C(=O)O)CCC1=O	COC1=C(O)CCC(=C(O)O)C1	135.8	133.4
COC1CC(C(=O)O)CCC1=O	COC1CC(C(=O)O)CC=C1O	34.5	35.4
COC1CC(C(C)(C)C)CCC1=O	COC1CC(C(C)(C)C)CC=C1O	33.0	34.2
COC1CC(C(C)(C)C)CCC1=O	COC1=C(O)CCC(C(C)(C)C)C1	26.1	26.8
COC1CC(C(F)(F)F)CCC1=O	COC1=C(O)CCC(C(F)(F)F)C1	26.6	26.5
COC1CC(C(F)(F)F)CCC1=O	COC1CC(C(F)(F)F)CC=C1O	34.4	35.2
COC1CC(C)CCC1=O	COC1=C(O)CCC(C)C1	28.3	28.1
COC1CC(C)CCC1=O	COC1CC(C)CC=C1O	35.4	35.8
COC1CC(C2CC2)CCC1=O	COC1=C(O)CCC(C2CC2)C1	28.5	28.5
COC1CC(C2CC2)CCC1=O	COC1CC(C2CC2)CC=C1O	35.6	36.3
COC1CC(C=O)CCC1=O	COC1=C(O)CCC(C=O)C1	26.5	26.7
COC1CC(C=O)CCC1=O	COC1CC(=CO)CCC1=O	32.7	34.3
COC1CC(C=O)CCC1=O	COC1=C(O)CCC(=CO)C1	60.4	60.4
COC1CC(C=O)CCC1=O	COC1CC(=CO)CC=C1O	63.9	65.1
COC1CC(Cl)CCC1=O	COC1=C(O)CCC(Cl)C1	25.9	26.1
COC1CC(Cl)CCC1=O	COC1CC(Cl)CC=C1O	34.8	35.5